Bond strengths, computed (gas phase, 298.15 K, some bonds left out, ±2 kJ/mol)

OCC1CCN(F)C1

bond: radicals formed, bond dissociation enthalpy (kJ/mol)
- O-H: [O]CC1CCN(F)C1 + [H], 440
- C-H: OCC1[CH]CN(F)C1 + [H], 415
- C-H: OC[C]1CCN(F)C1 + [H], 409
- C-O: [OH] + [CH2]C1CCN(F)C1, 397
- C-H: O[CH]C1CCN(F)C1 + [H], 391
- C-C: [CH2]O + FN1C[CH]CC1, 356
- F-N: OCC1CC[N]C1 + [F], 293

COC1CC(C)OC1=O

- C-H: [CH2]C1CC(OC)C(=O)O1 + [H], 431
- C-H: COC1[CH]C(C)OC1=O + [H], 422
- C-H: [CH2]OC1CC(C)OC1=O + [H], 407
- C-H: COC1C[C](C)OC1=O + [H], 403
- C-C: COC1C[CH]OC1=O + [CH3], 380
- C-H: CO[C]1CC(C)OC1=O + [H], 362
- C-O: [CH3] + CC1CC([O])C(=O)O1, 355
- C-O: C[O] + CC1C[CH]C(=O)O1, 334

CC(=O)Nc1cnsn1

- C-H: CC(=O)Nc1[c]nsn1 + [H], 480
- C-N: CC([NH])=O + [c]1cnsn1, 475
- N-H: CC(=O)[N]c1cnsn1 + [H], 422
- C-H: [CH2]C(=O)Nc1cnsn1 + [H], 410
- C-C: [CH3] + O=[C]Nc1cnsn1, 376
- C-N: C[C]=O + [NH]c1cnsn1, 358

COCCCCC(=O)O

- O-H: COCCCCC([O])=O + [H], 458
- C-O: COCCCC[C]=O + [OH], 457
- C-H: COC[CH]CCC(=O)O + [H], 419
- C-H: COCC[CH]CC(=O)O + [H], 413
- C-H: [CH2]OCCCCC(=O)O + [H], 405
- C-H: CO[CH]CCCC(=O)O + [H], 397
- C-H: COCCC[CH]C(=O)O + [H], 393
- C-C: [CH2]CCCOC + O=[C]O, 391
- C-C: [CH2]COC + [CH2]CC(=O)O, 379
- C-C: [CH2]OC + [CH2]CCC(=O)O, 364
- C-C: [CH2]CCOC + [CH2]C(=O)O, 362
- C-O: C[O] + [CH2]CCCC(=O)O, 361
- C-O: [CH3] + [O]CCCCC(=O)O, 350

Fc1cc(C(F)F)no1

- C-F: [F] + FC(F)c1c[c]on1, 541
- C-H: Fc1[c]c(C(F)F)no1 + [H], 520
- C-F: F[CH]c1cc(F)on1 + [F], 459
- C-C: Fc1c[c]no1 + F[CH]F, 453
- C-H: F[C](F)c1cc(F)on1 + [H], 434

CC(=O)N1CCCC1=O

- C-N: C[C]=O + O=C1CCC[N]1, 417
- C-H: CC(=O)N1C[CH]CC1=O + [H], 411
- C-H: [CH2]C(=O)N1CCCC1=O + [H], 409
- C-H: CC(=O)N1[CH]CCC1=O + [H], 398
- C-H: CC(=O)N1CC[CH]C1=O + [H], 394
- C-C: [CH3] + O=[C]N1CCCC1=O, 381

CC(=O)c1nc(N)co1

- C-H: CC(=O)c1nc(N)[c]o1 + [H], 511
- C-N: CC(=O)c1n[c]co1 + [NH2], 462
- C-C: C[C]=O + Nc1co[c]n1, 433
- C-H: [CH2]C(=O)c1nc(N)co1 + [H], 401
- N-H: CC(=O)c1nc([NH])co1 + [H], 373
- C-C: [CH3] + Nc1coc([C]=O)n1, 371